Computed electron affinities of radicals (gas phase, 298.15 K, from a machine-learned potential, ±0.02 eV):

| radical | anion | electron affinity (eV) |
| --- | --- | --- |
| CC(C[N+](=O)[O-])O[O] | CC(C[N+](=O)[O-])O[O-] | 2.010 |